# Calculated conformers (gas phase, atoms numbered as in the SMILES, hydrogens last, from a machine-learned potential, ±0.4 kJ/mol)

## COC(=O)O/N=C/[C@@H]1CS[C@@]1(CCc1ncc[nH]1)B(O)O

conformer	shape	ΔE (kJ/mol)
1	C1-O2-C3-O4 0°; O2-C3-O5-N6 -176°; C3-O5-N6-C7 -174°; N6-C7-C8-C9 -120°; S10-C11-C12-C13 78°; hydrogen bond O21-H···N15 1.79 Å	0.00
2	C1-O2-C3-O4 0°; O2-C3-O5-N6 -177°; C3-O5-N6-C7 -173°; N6-C7-C8-C9 6°; S10-C11-C12-C13 60°; hydrogen bond O21-H···N15 1.76 Å	6.23
3	C1-O2-C3-O4 1°; O2-C3-O5-N6 -1°; C3-O5-N6-C7 173°; N6-C7-C8-C9 153°; S10-C11-C12-C13 70°; hydrogen bond O20-H···N6 2.14 Å	26.09

## COC(=O)O/N=C/[C@@H]1CS[C@]1(CCc1ncc[nH]1)B(O)O

conformer	shape	ΔE (kJ/mol)
1	C1-O2-C3-O4 0°; O2-C3-O5-N6 -2°; C3-O5-N6-C7 179°; N6-C7-C8-C9 -6°; S10-C11-C12-C13 -61°	0.00
2	C1-O2-C3-O4 -1°; O2-C3-O5-N6 173°; C3-O5-N6-C7 157°; N6-C7-C8-C9 114°; S10-C11-C12-C13 -62°	12.26
3	C1-O2-C3-O4 0°; O2-C3-O5-N6 -180°; C3-O5-N6-C7 -177°; N6-C7-C8-C9 -17°; S10-C11-C12-C13 174°	21.68
4	C1-O2-C3-O4 0°; O2-C3-O5-N6 -178°; C3-O5-N6-C7 -176°; N6-C7-C8-C9 -17°; S10-C11-C12-C13 52°	26.84

## COC(=O)O/N=C\[C@@H]1CS[C@@]1(CCc1ncc[nH]1)B(O)O

conformer	shape	ΔE (kJ/mol)
1	C1-O2-C3-O4 2°; O2-C3-O5-N6 -166°; C3-O5-N6-C7 -155°; N6-C7-C8-C9 -146°; S10-C11-C12-C13 -172°; hydrogen bond N18-H···O4 2.01 Å	0.00
2	C1-O2-C3-O4 0°; O2-C3-O5-N6 -178°; C3-O5-N6-C7 -177°; N6-C7-C8-C9 -78°; S10-C11-C12-C13 -167°	14.47
3	C1-O2-C3-O4 3°; O2-C3-O5-N6 16°; C3-O5-N6-C7 -159°; N6-C7-C8-C9 -141°; S10-C11-C12-C13 -170°	17.09
4	C1-O2-C3-O4 1°; O2-C3-O5-N6 -177°; C3-O5-N6-C7 -176°; N6-C7-C8-C9 -69°; S10-C11-C12-C13 -174°	25.33
5	C1-O2-C3-O4 1°; O2-C3-O5-N6 -178°; C3-O5-N6-C7 -178°; N6-C7-C8-C9 -57°; S10-C11-C12-C13 -50°	25.87

## COC(=O)O/N=C\[C@@H]1CS[C@]1(CCc1ncc[nH]1)B(O)O

conformer	shape	ΔE (kJ/mol)
1	C1-O2-C3-O4 0°; O2-C3-O5-N6 -179°; C3-O5-N6-C7 178°; N6-C7-C8-C9 -57°; S10-C11-C12-C13 -76°	0.00
2	C1-O2-C3-O4 0°; O2-C3-O5-N6 4°; C3-O5-N6-C7 -174°; N6-C7-C8-C9 -67°; S10-C11-C12-C13 179°	3.59
3	C1-O2-C3-O4 0°; O2-C3-O5-N6 -178°; C3-O5-N6-C7 178°; N6-C7-C8-C9 -65°; S10-C11-C12-C13 173°	23.90
4	C1-O2-C3-O4 0°; O2-C3-O5-N6 -180°; C3-O5-N6-C7 176°; N6-C7-C8-C9 -56°; S10-C11-C12-C13 -57°	26.71